Enthalpies of isomers, computed (gas phase, 298.15 K)

**C10H17F2NO (±0.6 kcal/mol)**

isomer                              enthalpy above the lowest of these (kcal/mol)
CC(=O)N[C@@]1(C)CCCC[C@H]1C(F)F     0.0
O[C@@]12CCC[C@H](C(F)F)[C@H]1CNCC2  14.6
FC(F)[C@@H]1CCC[C@H]2CCCO[C@@H]2N1  27.5
FC(F)[C@@H]1COCC[C@H]2CCCN[C@H]21   32.6
C=C[C@@H]1CCN(C(F)F)C[C@H]1CCO      37.1

**C7H8F3NO2 (±0.6 kcal/mol)**

isomer                        enthalpy above the lowest of these (kcal/mol)
CC(=O)CC[C@@H](C#N)OC(F)(F)F  0.0
C#CCCN(C=O)COC(F)(F)F         30.0
C=CCCC(=O)O/N=C/C(F)(F)F      45.1

**C5H7N3O3S (±0.5 kcal/mol)**

isomer                         enthalpy above the lowest of these (kcal/mol)
CS[C@@H](O)c1nc(C(=O)O)n[nH]1  0.0
CSc1onc(NN)c1OC=O              66.6

**C9H8O3S (±0.2 kcal/mol)**

isomer                    enthalpy above the lowest of these (kcal/mol)
O=C/C(O)=C/C(=O)Cc1cccs1  0.0
O=C/C(O)=C\C(=O)Cc1cccs1  4.4

**C15H25BN2O4 (±0.3 kcal/mol)**

isomer                                                                   enthalpy above the lowest of these (kcal/mol)
C[C@@H]1CC[C@@H]([N+](=O)[O-])[C@@]1(C)[C@H](CB(O)O)[C@H]1CCC[C@H]1C#N   0.0
C[C@@H]1CC[C@H]([N+](=O)[O-])[C@@]1(C)[C@H](CB(O)O)[C@@H]1CCC[C@@H]1C#N  0.4
C[C@@H]1CC[C@@H]([N+](=O)[O-])[C@@]1(C)[C@H](CB(O)O)[C@H]1CCC[C@@H]1C#N  0.7
C[C@@H]1CC[C@H]([N+](=O)[O-])[C@@]1(C)[C@@H](CB(O)O)[C@H]1CCC[C@H]1C#N   2.0

**C16H14N2 (±0.3 kcal/mol)**

isomer                                 enthalpy above the lowest of these (kcal/mol)
N#Cc1ccc([C@@H]2CC[C@H]2c2ccncc2)cc1   0.0
N#Cc1ccc([C@@H]2CC[C@@H]2c2ccncc2)cc1  1.4

**C6H9F2NO2 (±0.2 kcal/mol)**

isomer               enthalpy above the lowest of these (kcal/mol)
CC(=O)N/C=C\OCC(F)F  0.0
CC(=O)N/C=C/OCC(F)F  2.9

**C8H15NO2 (±0.2 kcal/mol)**

isomer                    enthalpy above the lowest of these (kcal/mol)
ON[C@@]12CCCO[C@@H]1CCC2  0.0
ON[C@@]12CCCO[C@H]1CCC2   2.4